# Calculated conformers (isolated molecules, atoms numbered as in the SMILES, hydrogens last, ±0.1 kcal/mol)

## COB(O)C(F)(F)n1ncc(COc2nnccc2C(C)=O)n1

conformer,shape,ΔE (kcal/mol)
1,C1-O2-B3-O4 3°; O2-B3-O4-H27 177°; O2-B3-C5-F6 -165°; B3-C5-N8-N9 19°; C10-C11-C12-O13 98°,0.00
2,C1-O2-B3-O4 -2°; O2-B3-O4-H27 -11°; O2-B3-C5-F6 -151°; B3-C5-N8-N9 -172°; C10-C11-C12-O13 -173°; hydrogen bond O4-H···O22 2.21 Å,0.37
3,C1-O2-B3-O4 175°; O2-B3-O4-H27 177°; O2-B3-C5-F6 -55°; B3-C5-N8-N9 19°; C10-C11-C12-O13 -19°,2.60
4,C1-O2-B3-O4 -177°; O2-B3-O4-H27 -179°; O2-B3-C5-F6 177°; B3-C5-N8-N9 -30°; C10-C11-C12-O13 25°,2.68
5,C1-O2-B3-O4 9°; O2-B3-O4-H27 179°; O2-B3-C5-F6 -48°; B3-C5-N8-N9 -162°; C10-C11-C12-O13 114°,3.38

## COB(O)[C@](O)(Cc1c[nH]nn1)C(=O)OC1([Si](C)(C)C)CCCC1

conformer,shape,ΔE (kcal/mol)
1,C1-O2-B3-O4 -1°; O2-B3-O4-H28 -178°; O2-B3-C5-O6 168°; B3-C5-O6-H29 -179°; B3-C5-C7-C8 -178°; hydrogen bond O4-H···O6 2.05 Å; hydrogen bond O6-H···N12 2.05 Å,0.00
2,C1-O2-B3-O4 -2°; O2-B3-O4-H28 174°; O2-B3-C5-O6 -75°; B3-C5-O6-H29 111°; B3-C5-C7-C8 69°; hydrogen bond O4-H···N12 1.85 Å; hydrogen bond O6-H···O14 2.01 Å,0.22
3,C1-O2-B3-O4 4°; O2-B3-O4-H28 -178°; O2-B3-C5-O6 174°; B3-C5-O6-H29 122°; B3-C5-C7-C8 58°; hydrogen bond O4-H···O6 2.08 Å; hydrogen bond O6-H···O14 1.94 Å,3.25
4,C1-O2-B3-O4 -2°; O2-B3-O4-H28 -177°; O2-B3-C5-O6 171°; B3-C5-O6-H29 126°; B3-C5-C7-C8 58°; hydrogen bond O4-H···O6 2.06 Å; hydrogen bond O6-H···O14 1.99 Å,3.78

## COB(O)[C@H](S(N)(=O)=O)S(=O)(=O)c1nnon1

conformer,shape,ΔE (kcal/mol)
1,C1-O2-B3-O4 -7°; O2-B3-O4-H21 177°; O2-B3-C5-S6 -90°; B3-C5-S6-N7 -137°; C5-S6-N7-H23 71°; hydrogen bond O4-H···O12 2.13 Å,0.00
2,C1-O2-B3-O4 -179°; O2-B3-O4-H21 179°; O2-B3-C5-S6 -99°; B3-C5-S6-N7 -55°; C5-S6-N7-H23 119°; hydrogen bond O4-H···O12 2.29 Å,0.42
3,C1-O2-B3-O4 180°; O2-B3-O4-H21 4°; O2-B3-C5-S6 -119°; B3-C5-S6-N7 -79°; C5-S6-N7-H23 -72°,0.51
4,C1-O2-B3-O4 2°; O2-B3-O4-H21 0°; O2-B3-C5-S6 -131°; B3-C5-S6-N7 160°; C5-S6-N7-H23 89°,1.85
5,C1-O2-B3-O4 -177°; O2-B3-O4-H21 -175°; O2-B3-C5-S6 -97°; B3-C5-S6-N7 162°; C5-S6-N7-H23 -140°; hydrogen bond O4-H···O12 2.05 Å,2.79

## COB(O)[C@](SC/C(CN)=N\O)(N(C)c1nnon1)C(F)(F)F

conformer,shape,ΔE (kcal/mol)
1,C1-O2-B3-O4 5°; O2-B3-O4-H27 -7°; O2-B3-C5-S6 -104°; B3-C5-S6-C7 -75°; C5-S6-C7-C8 -173°,0.00
2,C1-O2-B3-O4 -14°; O2-B3-O4-H27 4°; O2-B3-C5-S6 69°; B3-C5-S6-C7 -65°; C5-S6-C7-C8 -67°,0.66
3,C1-O2-B3-O4 -160°; O2-B3-O4-H27 5°; O2-B3-C5-S6 77°; B3-C5-S6-C7 -71°; C5-S6-C7-C8 -174°,4.16
4,C1-O2-B3-O4 -6°; O2-B3-O4-H27 3°; O2-B3-C5-S6 -96°; B3-C5-S6-C7 -76°; C5-S6-C7-C8 -97°,4.76

## COB(O)[C@]1(Cl)Nc2csnc2[C@H]1OC(=O)n1cncn1

conformer,shape,ΔE (kcal/mol)
1,C1-O2-B3-O4 4°; O2-B3-O4-H25 -179°; O2-B3-C5-Cl6 105°; C12-C13-O14-C15 -166°; C13-O14-C15-O16 2°; hydrogen bond O4-H···O16 1.84 Å,0.00
2,C1-O2-B3-O4 -3°; O2-B3-O4-H25 3°; O2-B3-C5-Cl6 -92°; C12-C13-O14-C15 -125°; C13-O14-C15-O16 4°,4.95
3,C1-O2-B3-O4 -9°; O2-B3-O4-H25 5°; O2-B3-C5-Cl6 -167°; C12-C13-O14-C15 177°; C13-O14-C15-O16 0°,5.12
4,C1-O2-B3-O4 167°; O2-B3-O4-H25 -7°; O2-B3-C5-Cl6 15°; C12-C13-O14-C15 173°; C13-O14-C15-O16 0°,5.65

## COB(O)[C@]1(/N=N/[C@@H]2CCC[C@H](/N=C\c3nnns3)C2)C[C@@H]1S

conformer,shape,ΔE (kcal/mol)
1,C1-O2-B3-O4 -4°; O2-B3-O4-H27 179°; O2-B3-C5-N6 -79°; B3-C5-N6-N7 -10°; N6-N7-C8-C9 119°; N7 on C8 equatorial; N13 on C12 equatorial,0.00
2,C1-O2-B3-O4 -4°; O2-B3-O4-H27 -173°; O2-B3-C5-N6 162°; B3-C5-N6-N7 12°; N6-N7-C8-C9 10°; N7 on C8 equatorial; N13 on C12 equatorial; hydrogen bond O4-H···N7 1.89 Å,1.12
3,C1-O2-B3-O4 1°; O2-B3-O4-H27 -175°; O2-B3-C5-N6 25°; B3-C5-N6-N7 -121°; N6-N7-C8-C9 -118°,4.90
4,C1-O2-B3-O4 -5°; O2-B3-O4-H27 2°; O2-B3-C5-N6 -75°; B3-C5-N6-N7 -8°; N6-N7-C8-C9 -106°; N7 on C8 equatorial; N13 on C12 equatorial,5.67
5,C1-O2-B3-O4 -6°; O2-B3-O4-H27 -1°; O2-B3-C5-N6 138°; B3-C5-N6-N7 179°; N6-N7-C8-C9 -126°,8.43